## Effects of one substituent, calculated (gas phase, 298.15 K, ±0.03 eV)

### Bond dissociation enthalpy

{"substituent": "phenyl", "molecule": "FC(F)(F)c1nccc(-c2ccccc2)n1", "product": "FC(F)(F)c1nc[c]c(-c2ccccc2)n1 + [H]", "bond_dissociation_enthalpy_ev": 4.922}
{"substituent": "H", "molecule": "FC(F)(F)c1ncccn1", "product": "FC(F)(F)c1nc[c]cn1 + [H]", "bond_dissociation_enthalpy_ev": 4.990}
{"substituent": "carboxymethyl", "molecule": "O=C(O)Cc1ccnc(C(F)(F)F)n1", "product": "O=C(O)Cc1[c]cnc(C(F)(F)F)n1 + [H]", "bond_dissociation_enthalpy_ev": 5.000}
{"substituent": "methoxy", "molecule": "COc1ccnc(C(F)(F)F)n1", "product": "COc1[c]cnc(C(F)(F)F)n1 + [H]", "bond_dissociation_enthalpy_ev": 5.040}
{"substituent": "acetamido", "molecule": "CC(=O)Nc1ccnc(C(F)(F)F)n1", "product": "CC(=O)Nc1[c]cnc(C(F)(F)F)n1 + [H]", "bond_dissociation_enthalpy_ev": 5.014}
{"substituent": "methoxycarbonyl", "molecule": "COC(=O)c1ccnc(C(F)(F)F)n1", "product": "COC(=O)c1[c]cnc(C(F)(F)F)n1 + [H]", "bond_dissociation_enthalpy_ev": 5.070}
{"substituent": "fluoro", "molecule": "Fc1ccnc(C(F)(F)F)n1", "product": "Fc1[c]cnc(C(F)(F)F)n1 + [H]", "bond_dissociation_enthalpy_ev": 5.077}
{"substituent": "dimethylphosphino", "molecule": "CP(C)c1ccnc(C(F)(F)F)n1", "product": "CP(C)c1[c]cnc(C(F)(F)F)n1 + [H]", "bond_dissociation_enthalpy_ev": 4.988}
{"substituent": "acetyl", "molecule": "CC(=O)c1ccnc(C(F)(F)F)n1", "product": "CC(=O)c1[c]cnc(C(F)(F)F)n1 + [H]", "bond_dissociation_enthalpy_ev": 5.072}
{"substituent": "nitro", "molecule": "O=[N+]([O-])c1ccnc(C(F)(F)F)n1", "product": "O=[N+]([O-])c1[c]cnc(C(F)(F)F)n1 + [H]", "bond_dissociation_enthalpy_ev": 5.094}
{"substituent": "methylthio", "molecule": "CSc1ccnc(C(F)(F)F)n1", "product": "CSc1[c]cnc(C(F)(F)F)n1 + [H]", "bond_dissociation_enthalpy_ev": 5.000}
{"substituent": "cyclopropyl", "molecule": "FC(F)(F)c1nccc(C2CC2)n1", "product": "FC(F)(F)c1nc[c]c(C2CC2)n1 + [H]", "bond_dissociation_enthalpy_ev": 4.978}
{"substituent": "aminomethyl", "molecule": "NCc1ccnc(C(F)(F)F)n1", "product": "NCc1[c]cnc(C(F)(F)F)n1 + [H]", "bond_dissociation_enthalpy_ev": 4.997}

{"substituent": "methoxycarbonyl", "molecule": "COC(=O)CNC(=O)c1ccccc1", "product": "COC(=O)[CH]NC(=O)c1ccccc1 + [H]", "bond_dissociation_enthalpy_ev": 3.638}
{"substituent": "chloro", "molecule": "O=C(NCCl)c1ccccc1", "product": "O=C(N[CH]Cl)c1ccccc1 + [H]", "bond_dissociation_enthalpy_ev": 4.094}
{"substituent": "cyano", "molecule": "N#CCNC(=O)c1ccccc1", "product": "N#C[CH]NC(=O)c1ccccc1 + [H]", "bond_dissociation_enthalpy_ev": 3.650}
{"substituent": "carboxy", "molecule": "O=C(O)CNC(=O)c1ccccc1", "product": "O=C(O)[CH]NC(=O)c1ccccc1 + [H]", "bond_dissociation_enthalpy_ev": 3.621}
{"substituent": "acetamido", "molecule": "CC(=O)NCNC(=O)c1ccccc1", "product": "CC(=O)N[CH]NC(=O)c1ccccc1 + [H]", "bond_dissociation_enthalpy_ev": 3.954}
{"substituent": "H", "molecule": "CNC(=O)c1ccccc1", "product": "[CH2]NC(=O)c1ccccc1 + [H]", "bond_dissociation_enthalpy_ev": 4.047}
{"substituent": "aminomethyl", "molecule": "NCCNC(=O)c1ccccc1", "product": "NC[CH]NC(=O)c1ccccc1 + [H]", "bond_dissociation_enthalpy_ev": 3.981}
{"substituent": "methoxy", "molecule": "COCNC(=O)c1ccccc1", "product": "CO[CH]NC(=O)c1ccccc1 + [H]", "bond_dissociation_enthalpy_ev": 4.086}
{"substituent": "phenyl", "molecule": "O=C(NCc1ccccc1)c1ccccc1", "product": "O=C(N[CH]c1ccccc1)c1ccccc1 + [H]", "bond_dissociation_enthalpy_ev": 3.557}
{"substituent": "nitro", "molecule": "O=C(NC[N+](=O)[O-])c1ccccc1", "product": "O=C(N[CH][N+](=O)[O-])c1ccccc1 + [H]", "bond_dissociation_enthalpy_ev": 3.790}
{"substituent": "ethyl", "molecule": "CCCNC(=O)c1ccccc1", "product": "CC[CH]NC(=O)c1ccccc1 + [H]", "bond_dissociation_enthalpy_ev": 4.028}
{"substituent": "benzyl", "molecule": "O=C(NCCc1ccccc1)c1ccccc1", "product": "O=C(N[CH]Cc1ccccc1)c1ccccc1 + [H]", "bond_dissociation_enthalpy_ev": 4.031}
{"substituent": "vinyl", "molecule": "C=CCNC(=O)c1ccccc1", "product": "C=C[CH]NC(=O)c1ccccc1 + [H]", "bond_dissociation_enthalpy_ev": 3.429}
{"substituent": "tert-butyl", "molecule": "CC(C)(C)CNC(=O)c1ccccc1", "product": "CC(C)(C)[CH]NC(=O)c1ccccc1 + [H]", "bond_dissociation_enthalpy_ev": 4.080}
{"substituent": "ethynyl", "molecule": "C#CCNC(=O)c1ccccc1", "product": "C#C[CH]NC(=O)c1ccccc1 + [H]", "bond_dissociation_enthalpy_ev": 3.555}
{"substituent": "fluoro", "molecule": "O=C(NCF)c1ccccc1", "product": "O=C(N[CH]F)c1ccccc1 + [H]", "bond_dissociation_enthalpy_ev": 4.270}
{"substituent": "dimethylamino", "molecule": "CN(C)CNC(=O)c1ccccc1", "product": "CN(C)[CH]NC(=O)c1ccccc1 + [H]", "bond_dissociation_enthalpy_ev": 4.015}
{"substituent": "methylthio", "molecule": "CSCNC(=O)c1ccccc1", "product": "CS[CH]NC(=O)c1ccccc1 + [H]", "bond_dissociation_enthalpy_ev": 3.952}
{"substituent": "isopropyl", "molecule": "CC(C)CNC(=O)c1ccccc1", "product": "CC(C)[CH]NC(=O)c1ccccc1 + [H]", "bond_dissociation_enthalpy_ev": 4.053}
{"substituent": "methyl", "molecule": "CCNC(=O)c1ccccc1", "product": "C[CH]NC(=O)c1ccccc1 + [H]", "bond_dissociation_enthalpy_ev": 4.010}

### Deprotonation enthalpy

{"substituent": "cyclopropyl", "molecule": "COC(=O)CC(C(=O)O)C1CC1", "product": "COC(=O)[CH-]C(C(=O)O)C1CC1", "deprotonation_enthalpy_ev": 15.162}
{"substituent": "methylsulfonyl", "molecule": "COC(=O)CC(C(=O)O)S(C)(=O)=O", "product": "COC(=O)[CH-]C(C(=O)O)S(C)(=O)=O", "deprotonation_enthalpy_ev": 14.869}
{"substituent": "H", "molecule": "COC(=O)CCC(=O)O", "product": "COC(=O)[CH-]CC(=O)O", "deprotonation_enthalpy_ev": 15.236}
{"substituent": "acetoxy", "molecule": "COC(=O)CC(OC(C)=O)C(=O)O", "product": "COC(=O)[CH-]C(OC(C)=O)C(=O)O", "deprotonation_enthalpy_ev": 15.374}
{"substituent": "acetyl", "molecule": "COC(=O)CC(C(C)=O)C(=O)O", "product": "COC(=O)[CH-]C(C(C)=O)C(=O)O", "deprotonation_enthalpy_ev": 14.940}
{"substituent": "tert-butyl", "molecule": "COC(=O)CC(C(=O)O)C(C)(C)C", "product": "COC(=O)[CH-]C(C(=O)O)C(C)(C)C", "deprotonation_enthalpy_ev": 15.171}
{"substituent": "difluoromethyl", "molecule": "COC(=O)CC(C(=O)O)C(F)F", "product": "COC(=O)[CH-]C(C(=O)O)C(F)F", "deprotonation_enthalpy_ev": 14.956}
{"substituent": "methyl", "molecule": "COC(=O)CC(C)C(=O)O", "product": "COC(=O)[CH-]C(C)C(=O)O", "deprotonation_enthalpy_ev": 15.200}